## Computed enthalpies of homolysis (isolated molecules, 298.15 K, some bonds left out, ±0.5 kcal/mol)

### NC(=O)c1ccncc1C(F)(F)F

bond,radicals formed,enthalpy of homolysis (kcal/mol)
C-C,N[C]=O + FC(F)(F)c1[c]ccnc1,97.0
C-N,[NH2] (amino radical) + O=[C]c1ccncc1C(F)(F)F,99.6
C-C,NC(=O)c1[c]cncc1 + F[C](F)F,104.5
C-H,NC(=O)c1ccn[c]c1C(F)(F)F + [H] (hydrogen atom),108.0
C-H,NC(=O)c1c[c]ncc1C(F)(F)F + [H] (hydrogen atom),108.3
N-H,[NH]C(=O)c1ccncc1C(F)(F)F + [H] (hydrogen atom),113.4
C-H,NC(=O)c1[c]cncc1C(F)(F)F + [H] (hydrogen atom),115.3
C-F,NC(=O)c1ccncc1[C](F)F + [F] (fluorine atom),119.4

### N#CCOC(=O)C(N)O

bond,radicals formed,enthalpy of homolysis (kcal/mol)
C-N,N#CCOC(=O)[CH]O + [NH2] (amino radical),75.1
C-H,N#CCOC(=O)[C](N)O + [H] (hydrogen atom),82.6
C-C,N#CCO[C]=O + N[CH]O,89.6
C-H,N#C[CH]OC(=O)C(N)O + [H] (hydrogen atom),91.2
C-O,N#CC[O] + NC(O)[C]=O,101.0
N-H,N#CCOC(=O)C([NH])O + [H] (hydrogen atom),103.2
O-H,N#CCOC(=O)C(N)[O] + [H] (hydrogen atom),109.0
C-C,[C]#N + [CH2]OC(=O)C(N)O,114.0

### NC(CC1CO1)c1ccccc1

bond,radicals formed,enthalpy of homolysis (kcal/mol)
C-C,N[CH]c1ccccc1 + [CH2]C1CO1,69.9
C-N,[NH2] (amino radical) + [CH](CC1CO1)c1ccccc1,75.8
C-H,N[C](CC1CO1)c1ccccc1 + [H] (hydrogen atom),80.3
C-C,N[CH]CC1CO1 + [c]1ccccc1 (phenyl radical),94.9
C-C,[CH2]C(N)c1ccccc1 + [CH]1CO1,97.6
C-H,NC([CH]C1CO1)c1ccccc1 + [H] (hydrogen atom),98.6
N-H,[NH]C(CC1CO1)c1ccccc1 + [H] (hydrogen atom),101.0
C-H,NC(C[C]1CO1)c1ccccc1 + [H] (hydrogen atom),102.7
C-H,NC(CC1[CH]O1)c1ccccc1 + [H] (hydrogen atom),103.8
C-H,NC(CC1CO1)c1c[c]ccc1 + [H] (hydrogen atom),112.3
C-H,NC(CC1CO1)c1cc[c]cc1 + [H] (hydrogen atom),112.8
C-H,NC(CC1CO1)c1[c]cccc1 + [H] (hydrogen atom),113.1